**Calculated conformers (isolated molecules, atoms numbered as in the SMILES, hydrogens last, machine-learned potential, ±0.4 kJ/mol)**

**NNc1nc2cncc(N)c2c(N)c1F**

conformer: shape, energy above the lowest (kJ/mol)
- 1: H16-N1-N2-C3 -83°; N1-N2-C3-N4 14°; C8-C9-N10-H21 125°; C11-C12-N13-H23 -166°, 0.00
- 2: H16-N1-N2-C3 86°; N1-N2-C3-N4 -14°; C8-C9-N10-H21 124°; C11-C12-N13-H23 -165°, 0.31
- 3: H16-N1-N2-C3 -85°; N1-N2-C3-N4 -138°; C8-C9-N10-H21 -2°; C11-C12-N13-H23 166°, 18.05

**CSCCO[C@@]1(NO)CCNC[C@@H]2NCC[C@@H]3CO[C@@]32C1**

- 1: C1-S2-C3-C4 -91°; S2-C3-C4-O5 65°; C3-C4-O5-C6 -146°; C4-O5-C6-N7 55°; O5-C6-N7-O8 72°; hydrogen bond N7-H···O19 2.24 Å; hydrogen bond N11-H···O19 2.14 Å, 0.00
- 2: C1-S2-C3-C4 -75°; S2-C3-C4-O5 179°; C3-C4-O5-C6 -170°; C4-O5-C6-N7 -47°; O5-C6-N7-O8 91°; hydrogen bond N7-H···O19 2.12 Å; hydrogen bond N11-H···O19 2.18 Å, 19.97
- 3: C1-S2-C3-C4 77°; S2-C3-C4-O5 -176°; C3-C4-O5-C6 -173°; C4-O5-C6-N7 -46°; O5-C6-N7-O8 92°; hydrogen bond N7-H···O19 2.10 Å; hydrogen bond N11-H···O19 2.19 Å, 20.63
- 4: C1-S2-C3-C4 -75°; S2-C3-C4-O5 -67°; C3-C4-O5-C6 144°; C4-O5-C6-N7 -72°; O5-C6-N7-O8 72°, 21.26
- 5: C1-S2-C3-C4 84°; S2-C3-C4-O5 -68°; C3-C4-O5-C6 -178°; C4-O5-C6-N7 58°; O5-C6-N7-O8 73°; hydrogen bond N7-H···O19 2.12 Å, 21.30

**CSCCO[C@@]1(NO)CCNC[C@H]2NCC[C@@H]3CO[C@@]32C1**

- 1: C1-S2-C3-C4 74°; S2-C3-C4-O5 68°; C3-C4-O5-C6 -132°; C4-O5-C6-N7 58°; O5-C6-N7-O8 -78°; hydrogen bond O8-H···O19 1.86 Å, 0.00
- 2: C1-S2-C3-C4 -161°; S2-C3-C4-O5 80°; C3-C4-O5-C6 -136°; C4-O5-C6-N7 57°; O5-C6-N7-O8 79°; hydrogen bond N7-H···O19 2.07 Å, 4.51
- 3: C1-S2-C3-C4 -161°; S2-C3-C4-O5 82°; C3-C4-O5-C6 -136°; C4-O5-C6-N7 58°; O5-C6-N7-O8 73°, 5.69
- 4: C1-S2-C3-C4 -82°; S2-C3-C4-O5 67°; C3-C4-O5-C6 -168°; C4-O5-C6-N7 -176°; O5-C6-N7-O8 -59°; hydrogen bond O8-H···O19 1.88 Å, 8.05
- 5: C1-S2-C3-C4 73°; S2-C3-C4-O5 178°; C3-C4-O5-C6 163°; C4-O5-C6-N7 37°; O5-C6-N7-O8 75°; hydrogen bond N7-H···O19 2.10 Å, 10.93

**CSCCO[C@@]1(NO)CCNC[C@H]2NCC[C@@H]3CO[C@]32C1**

- 1: C1-S2-C3-C4 -86°; S2-C3-C4-O5 71°; C3-C4-O5-C6 -149°; C4-O5-C6-N7 -169°; O5-C6-N7-O8 58°; hydrogen bond O8-H···O5 2.15 Å; hydrogen bond N11-H···O19 2.26 Å, 0.00
- 2: C1-S2-C3-C4 75°; S2-C3-C4-O5 -179°; C3-C4-O5-C6 -165°; C4-O5-C6-N7 -169°; O5-C6-N7-O8 59°; hydrogen bond O8-H···O5 2.15 Å; hydrogen bond N11-H···O19 2.24 Å, 4.45
- 3: C1-S2-C3-C4 91°; S2-C3-C4-O5 -60°; C3-C4-O5-C6 158°; C4-O5-C6-N7 -67°; O5-C6-N7-O8 -51°, 7.36
- 4: C1-S2-C3-C4 -47°; S2-C3-C4-O5 -41°; C3-C4-O5-C6 -98°; C4-O5-C6-N7 63°; O5-C6-N7-O8 56°; hydrogen bond N11-H···O19 2.23 Å, 12.00
- 5: C1-S2-C3-C4 -81°; S2-C3-C4-O5 74°; C3-C4-O5-C6 -148°; C4-O5-C6-N7 -171°; O5-C6-N7-O8 -52°; hydrogen bond O8-H···O5 2.08 Å, 13.74

**C[P@@](OB(O)c1ccccc1COC(=O)O)[C@H](C(=O)O)[N+](=O)[O-]**

- 1: C1-P2-O3-B4 -169°; P2-O3-B4-O5 -128°; O3-B4-O5-H27 8°; O3-B4-C6-C7 52°; C10-C11-C12-O13 -118°; hydrogen bond O5-H···O22 2.29 Å, 0.00
- 2: C1-P2-O3-B4 -172°; P2-O3-B4-O5 -10°; O3-B4-O5-H27 -13°; O3-B4-C6-C7 -57°; C10-C11-C12-O13 130°; hydrogen bond O5-H···O19 1.90 Å, 3.05
- 3: C1-P2-O3-B4 -150°; P2-O3-B4-O5 11°; O3-B4-O5-H27 -2°; O3-B4-C6-C7 -13°; C10-C11-C12-O13 112°; hydrogen bond O20-H···O22 1.82 Å, 8.35
- 4: C1-P2-O3-B4 -135°; P2-O3-B4-O5 -163°; O3-B4-O5-H27 -174°; O3-B4-C6-C7 62°; C10-C11-C12-O13 -139°, 15.79
- 5: C1-P2-O3-B4 -77°; P2-O3-B4-O5 -3°; O3-B4-O5-H27 176°; O3-B4-C6-C7 126°; C10-C11-C12-O13 135°, 19.32

**CN(C)COCOCS(C)(=O)=O**

- 1: C1-N2-C4-O5 -63°; N2-C4-O5-C6 179°; C4-O5-C6-O7 70°; O5-C6-O7-C8 65°; C6-O7-C8-S9 91°, 0.00
- 2: C1-N2-C4-O5 -71°; N2-C4-O5-C6 -66°; C4-O5-C6-O7 -69°; O5-C6-O7-C8 -60°; C6-O7-C8-S9 138°, 4.03
- 3: C1-N2-C4-O5 169°; N2-C4-O5-C6 -99°; C4-O5-C6-O7 61°; O5-C6-O7-C8 62°; C6-O7-C8-S9 -179°, 10.92